Effects of one substituent, calculated (gas phase, 298.15 K, from a machine-learned potential, ±0.5 kcal/mol)

Bond dissociation enthalpy

substituent,molecule,product,bond dissociation enthalpy (kcal/mol)
dimethylamino,CN(C)CC#CCN(C)C,[CH2]N(C)C + [C]#CCN(C)C,115.3
aminomethyl,CN(C)CC#CCCN,[CH2]N(C)C + [C]#CCCN,115.5
isopropyl,CC(C)CC#CCN(C)C,[C]#CCC(C)C + [CH2]N(C)C,115.8
hydroxy,CN(C)CC#CCO,[CH2]N(C)C + [C]#CCO,115.8
tert-butyl,CN(C)CC#CCC(C)(C)C,[CH2]N(C)C + [C]#CCC(C)(C)C,115.8
benzyl,CN(C)CC#CCCc1ccccc1,[CH2]N(C)C + [C]#CCCc1ccccc1,116.3
acetoxy,CC(=O)OCC#CCN(C)C,[C]#CCOC(C)=O + [CH2]N(C)C,117.2
nitro,CN(C)CC#CC[N+](=O)[O-],[CH2]N(C)C + [C]#CC[N+](=O)[O-],118.8

substituent,molecule,product,bond dissociation enthalpy (kcal/mol)
H,COC(=O)CCOC(C)=O,COC(=O)[CH]COC(C)=O + [H],96.0
2-oxopropyl,COC(=O)CC(CC(C)=O)OC(C)=O,COC(=O)[CH]C(CC(C)=O)OC(C)=O + [H],96.2
vinyl,C=CC(CC(=O)OC)OC(C)=O,C=CC([CH]C(=O)OC)OC(C)=O + [H],96.5
cyanomethyl,COC(=O)CC(CC#N)OC(C)=O,COC(=O)[CH]C(CC#N)OC(C)=O + [H],96.7
carboxy,COC(=O)CC(OC(C)=O)C(=O)O,COC(=O)[CH]C(OC(C)=O)C(=O)O + [H],96.9
isopropenyl,C=C(C)C(CC(=O)OC)OC(C)=O,C=C(C)C([CH]C(=O)OC)OC(C)=O + [H],97.3
4-fluorophenyl,COC(=O)CC(OC(C)=O)c1ccc(F)cc1,COC(=O)[CH]C(OC(C)=O)c1ccc(F)cc1 + [H],97.4

Proton affinity

substituent,molecule,product,proton affinity (kcal/mol)
H,O=CC(=O)C(F)(F)F,O=C(C=[OH+])C(F)(F)F,162.7
acetyl,CC(=O)C(=O)C(=O)C(F)(F)F,CC(=O)C(=[OH+])C(=O)C(F)(F)F,169.9
hydroxy,O=C(O)C(=O)C(F)(F)F,O=C(C(O)=[OH+])C(F)(F)F,171.8
allyl,C=CCC(=O)C(=O)C(F)(F)F,C=CCC(=[OH+])C(=O)C(F)(F)F,180.6
benzyl,O=C(Cc1ccccc1)C(=O)C(F)(F)F,O=C(C(=[OH+])Cc1ccccc1)C(F)(F)F,184.9
methylthio,CSC(=O)C(=O)C(F)(F)F,CSC(=[OH+])C(=O)C(F)(F)F,186.4